Computed bond strengths (gas phase, 298.15 K, ±0.5 kcal/mol)

**C=CCNCCO**

bond  radicals formed                       bond dissociation enthalpy (kcal/mol)
C-N   allyl radical, [CH2]C=C + [NH]CCO     68.2
C-H   C=C[CH]NCCO + hydrogen atom, [H]      80.0
C-C   [CH2]NCC=C + [CH2]O                   81.3
C-N   C=CC[NH] + [CH2]CO                    85.4
C-H   C=CCN[CH]CO + hydrogen atom, [H]      92.9
C-C   vinyl radical, [CH]=C + [CH2]NCCO     93.0
C-H   C=CCNC[CH]O + hydrogen atom, [H]      94.2
N-H   C=CC[N]CCO + hydrogen atom, [H]       94.9
C-O   [CH2]CNCC=C + hydroxyl radical, [OH]  96.2
O-H   C=CCNCC[O] + hydrogen atom, [H]       106.3
C-H   C=[C]CNCCO + hydrogen atom, [H]       108.4
C-H   [CH]=CCNCCO + hydrogen atom, [H]      111.2

**NC(=O)C1CCCC1S**

bond  radicals formed                            bond dissociation enthalpy (kcal/mol)
C-S   NC(=O)C1[CH]CCC1 + sulfanyl radical, [SH]  73.6
C-C   N[C]=O + SC1[CH]CCC1                       85.2
S-H   NC(=O)C1CCCC1[S] + hydrogen atom, [H]      87.5
C-H   NC(=O)[C]1CCCC1S + hydrogen atom, [H]      89.2
C-H   NC(=O)C1CCC[C]1S + hydrogen atom, [H]      91.4
C-H   NC(=O)C1CC[CH]C1S + hydrogen atom, [H]     96.5
C-H   NC(=O)C1C[CH]CC1S + hydrogen atom, [H]     98.2
C-H   NC(=O)C1[CH]CCC1S + hydrogen atom, [H]     98.2
C-N   amino radical, [NH2] + O=[C]C1CCCC1S       100.4
N-H   [NH]C(=O)C1CCCC1S + hydrogen atom, [H]     113.3

**C1=C(c2cccs2)C1**

bond  radicals formed                         bond dissociation enthalpy (kcal/mol)
C-H   [CH]1C=C1c1cccs1 + hydrogen atom, [H]   98.5
C-H   [C]1=C(c2cccs2)C1 + hydrogen atom, [H]  110.2
C-H   [c]1csc(C2=CC2)c1 + hydrogen atom, [H]  115.6
C-H   [c]1ccsc1C1=CC1 + hydrogen atom, [H]    116.4
C-H   [c]1ccc(C2=CC2)s1 + hydrogen atom, [H]  117.3
C-C   [C]1=CC1 + [c]1cccs1                    123.3